Computed bond strengths of CC(C)(C)c1ccc(Cc2ccccc2)s1 (isolated molecules, 298.15 K, from a machine-learned potential, ±0.03 eV)

bond: radicals formed, bond dissociation enthalpy (eV)
C-C: [CH3] (methyl radical) + C[C](C)c1ccc(Cc2ccccc2)s1, 3.158
C-H: CC(C)(C)c1ccc([CH]c2ccccc2)s1 + [H] (hydrogen atom), 3.468
C-C: [CH2]c1ccc(C(C)(C)C)s1 + [c]1ccccc1 (phenyl radical), 3.796
C-C: CC(C)(C)c1cc[c]s1 + [CH2]c1ccccc1 (benzyl radical), 4.139
C-H: [CH2]C(C)(C)c1ccc(Cc2ccccc2)s1 + [H] (hydrogen atom), 4.446
C-C: C[C](C)C (tert-butyl radical) + [c]1ccc(Cc2ccccc2)s1, 4.544
C-H: CC(C)(C)c1ccc(Cc2c[c]ccc2)s1 + [H] (hydrogen atom), 4.880
C-H: CC(C)(C)c1ccc(Cc2[c]cccc2)s1 + [H] (hydrogen atom), 4.886
C-H: CC(C)(C)c1ccc(Cc2cc[c]cc2)s1 + [H] (hydrogen atom), 4.896
C-H: CC(C)(C)c1[c]cc(Cc2ccccc2)s1 + [H] (hydrogen atom), 4.963
C-H: CC(C)(C)c1c[c]c(Cc2ccccc2)s1 + [H] (hydrogen atom), 4.984